## Electron affinities of radicals (computed, isolated molecules, 298.15 K, ±2 kJ/mol)

radical: anion | electron affinity (kJ/mol)
O=CN1CCC([S])CC1=O: O=CN1CCC([S-])CC1=O | 267
O=CN1CCC(S)[CH]C1=O: O=CN1CCC(S)[CH-]C1=O | 235
O=CN1CCC(c2ccccc2)[CH]C1=O: O=CN1CCC(c2ccccc2)[CH-]C1=O | 225
O=CN1CCC[CH]C1=O: O=CN1CCC[CH-]C1=O | 204